Calculated electron affinities of radicals (gas phase, 298.15 K, machine-learned potential, ±1.8 kJ/mol)

| radical | anion | electron affinity (kJ/mol) |
| --- | --- | --- |
| C[C](C=O)CO | C[C-](C=O)CO | 195 |
| CC(C=O)C[O] | CC(C=O)C[O-] | 223 |
| CC(CO)B([O])O | CC(CO)B([O-])O | 342 |
| CC(C[O])C(F)(F)F | CC(C[O-])C(F)(F)F | 220 |
| CC(C[O])C(F)F | CC(C[O-])C(F)F | 219 |